## Conformers (computed, isolated molecules, atoms numbered as in the SMILES, hydrogens last, ±0.1 kcal/mol)

### CCCSC(=O)Cc1ccco1

conformer,shape,energy above the lowest (kcal/mol)
1,C1-C2-C3-S4 64°; C2-C3-S4-C5 -98°; C3-S4-C5-O6 -5°; S4-C5-C7-C8 -92°; C5-C7-C8-C9 -83°,0.00
2,C1-C2-C3-S4 -65°; C2-C3-S4-C5 -80°; C3-S4-C5-O6 -5°; S4-C5-C7-C8 -95°; C5-C7-C8-C9 -42°,0.19
3,C1-C2-C3-S4 -178°; C2-C3-S4-C5 81°; C3-S4-C5-O6 -1°; S4-C5-C7-C8 -97°; C5-C7-C8-C9 -71°,0.21
4,C1-C2-C3-S4 66°; C2-C3-S4-C5 83°; C3-S4-C5-O6 -1°; S4-C5-C7-C8 -88°; C5-C7-C8-C9 103°,0.41
5,C1-C2-C3-S4 67°; C2-C3-S4-C5 83°; C3-S4-C5-O6 -1°; S4-C5-C7-C8 -101°; C5-C7-C8-C9 -69°,0.45

### CCSC(=O)CC(C)C

conformer,shape,energy above the lowest (kcal/mol)
1,C1-C2-S3-C4 -81°; C2-S3-C4-O5 0°; S3-C4-C6-C7 -126°; C4-C6-C7-C8 64°,0.00
2,C1-C2-S3-C4 80°; C2-S3-C4-O5 3°; S3-C4-C6-C7 -136°; C4-C6-C7-C8 -174°,0.05
3,C1-C2-S3-C4 -80°; C2-S3-C4-O5 -4°; S3-C4-C6-C7 -85°; C4-C6-C7-C8 -63°,0.44
4,C1-C2-S3-C4 178°; C2-S3-C4-O5 1°; S3-C4-C6-C7 -127°; C4-C6-C7-C8 -173°,0.95

### CCSC(=O)C[C@H]1CO1

conformer,shape,energy above the lowest (kcal/mol)
1,C1-C2-S3-C4 80°; C2-S3-C4-O5 3°; S3-C4-C6-C7 -129°; C4-C6-C7-C8 96°,0.00
2,C1-C2-S3-C4 -81°; C2-S3-C4-O5 -2°; S3-C4-C6-C7 137°; C4-C6-C7-C8 -151°,0.13
3,C1-C2-S3-C4 -81°; C2-S3-C4-O5 0°; S3-C4-C6-C7 104°; C4-C6-C7-C8 89°,0.36
4,C1-C2-S3-C4 -80°; C2-S3-C4-O5 -2°; S3-C4-C6-C7 177°; C4-C6-C7-C8 93°,0.40
5,C1-C2-S3-C4 80°; C2-S3-C4-O5 0°; S3-C4-C6-C7 -113°; C4-C6-C7-C8 -31°,0.58

### CCSC(=O)CCc1ccccc1

conformer,shape,energy above the lowest (kcal/mol)
1,C1-C2-S3-C4 -81°; C2-S3-C4-O5 -2°; S3-C4-C6-C7 -127°; C4-C6-C7-C8 63°; C6-C7-C8-C9 -96°,0.00
2,C1-C2-S3-C4 79°; C2-S3-C4-O5 3°; S3-C4-C6-C7 -140°; C4-C6-C7-C8 67°; C6-C7-C8-C9 -94°,0.36
3,C1-C2-S3-C4 80°; C2-S3-C4-O5 3°; S3-C4-C6-C7 -135°; C4-C6-C7-C8 -178°; C6-C7-C8-C9 -82°,1.02
4,C1-C2-S3-C4 -81°; C2-S3-C4-O5 -3°; S3-C4-C6-C7 170°; C4-C6-C7-C8 179°; C6-C7-C8-C9 -87°,1.15
5,C1-C2-S3-C4 175°; C2-S3-C4-O5 2°; S3-C4-C6-C7 -136°; C4-C6-C7-C8 67°; C6-C7-C8-C9 -94°,1.22

### CCSC(=O)CS

conformer,shape,energy above the lowest (kcal/mol)
1,C1-C2-S3-C4 80°; C2-S3-C4-O5 3°; S3-C4-C6-S7 111°; C4-C6-S7-H15 56°,0.00
2,C1-C2-S3-C4 80°; C2-S3-C4-O5 1°; S3-C4-C6-S7 -118°; C4-C6-S7-H15 -54°,0.12
3,C1-C2-S3-C4 -78°; C2-S3-C4-O5 -5°; S3-C4-C6-S7 -89°; C4-C6-S7-H15 67°,0.50
4,C1-C2-S3-C4 -81°; C2-S3-C4-O5 2°; S3-C4-C6-S7 87°; C4-C6-S7-H15 -67°,0.74
5,C1-C2-S3-C4 -178°; C2-S3-C4-O5 0°; S3-C4-C6-S7 -124°; C4-C6-S7-H15 -52°,0.98

### CCSC(=O)Cc1ccc(F)cc1

conformer,shape,energy above the lowest (kcal/mol)
1,C1-C2-S3-C4 -79°; C2-S3-C4-O5 -4°; S3-C4-C6-C7 -99°; C4-C6-C7-C8 -72°,0.00
2,C1-C2-S3-C4 -78°; C2-S3-C4-O5 -4°; S3-C4-C6-C7 -94°; C4-C6-C7-C8 -73°,0.02
3,C1-C2-S3-C4 82°; C2-S3-C4-O5 -1°; S3-C4-C6-C7 -101°; C4-C6-C7-C8 106°,0.18
4,C1-C2-S3-C4 -178°; C2-S3-C4-O5 -2°; S3-C4-C6-C7 -93°; C4-C6-C7-C8 -73°,1.04